Calculated positions (bohr), a relaxed molecule. Atoms in the order of the SMILES, hydrogens last

# CO/C=C/C(=O)OCC(N)=O

atom x y z
C1 -3.433 -5.815 3.006
O2 -4.749 -4.355 1.173
C3 -3.603 -2.255 0.392
C4 -1.349 -1.358 1.140
C5 -0.461 1.007 0.028
O6 -1.561 2.262 -1.546
O7 1.807 1.650 0.981
C8 2.840 4.026 0.192
C9 4.376 3.848 -2.239
N10 3.110 2.953 -4.271
O11 6.576 4.504 -2.285
H12 -4.635 -7.418 3.428
H13 -1.630 -6.461 2.249
H14 -3.111 -4.705 4.711
H15 -4.708 -1.247 -0.997
H16 -0.157 -2.269 2.516
H17 4.124 4.595 1.680
H18 1.320 5.398 -0.033
H19 4.023 2.918 -5.934
H20 1.225 2.721 -4.191

Double bonds: C3=C4, C5=O6, C9=O11